## Conformers (calculated, isolated molecules, atoms numbered as in the SMILES, hydrogens last, from a machine-learned potential, ±0.004 eV)

### CC(C)[C@@H]1CCN[C@@H]2OCC[C@@H]2C1

conformer  shape              energy above the lowest (eV)
1          C1-C2-C4-C5 69°    0.000
2          C1-C2-C4-C5 59°    0.005
3          C1-C2-C4-C5 -166°  0.040
4          C1-C2-C4-C5 -166°  0.091
5          C1-C2-C4-C5 59°    0.095

### CC(C)[C@@H]1CCN[C@H]2OCC[C@@H]2C1

conformer  shape              energy above the lowest (eV)
1          C1-C2-C4-C5 60°    0.000
2          C1-C2-C4-C5 -72°   0.009
3          C1-C2-C4-C5 78°    0.035
4          C1-C2-C4-C5 -175°  0.072
5          C1-C2-C4-C5 -34°   0.148

### CC(C)[C@@H]1CCN[C@H]2OCC[C@H]2C1

conformer  shape              energy above the lowest (eV)
1          C1-C2-C4-C5 73°    0.000
2          C1-C2-C4-C5 -62°   0.001
3          C1-C2-C4-C5 -62°   0.017
4          C1-C2-C4-C5 -164°  0.029
5          C1-C2-C4-C5 -174°  0.076

### CC(C)[C@@H]1CCNC[C@@H]1C#N

conformer  shape                                                    energy above the lowest (eV)
1          C1-C2-C4-C5 178°; C2 on C4 equatorial; C10 on C9 axial   0.000
2          C1-C2-C4-C5 -60°; C2 on C4 equatorial; C10 on C9 axial   0.035
3          C1-C2-C4-C5 -82°; C2 on C4 equatorial; C10 on C9 axial   0.072
4          C1-C2-C4-C5 -180°; C2 on C4 equatorial; C10 on C9 axial  0.114
5          C1-C2-C4-C5 -61°                                         0.282

### CC(C)[C@@H]1CCNC[C@@H]1N(N)/C=N/O

conformer  shape                                                                                                                                          energy above the lowest (eV)
1          C1-C2-C4-C5 41°; C8-C9-N10-N11 145°; C9-N10-N11-H31 114°; C9-N10-C12-N13 -162°; C12-N13-O14-H34 179°; C2 on C4 equatorial; N10 on C9 axial     0.000
2          C1-C2-C4-C5 -79°; C8-C9-N10-N11 -55°; C9-N10-N11-H31 -111°; C9-N10-C12-N13 165°; C12-N13-O14-H34 -179°; C2 on C4 equatorial; N10 on C9 axial   0.009
3          C1-C2-C4-C5 -80°; C8-C9-N10-N11 -48°; C9-N10-N11-H31 -130°; C9-N10-C12-N13 -157°; C12-N13-O14-H34 -180°; C2 on C4 equatorial; N10 on C9 axial  0.029
4          C1-C2-C4-C5 -178°; C8-C9-N10-N11 132°; C9-N10-N11-H31 119°; C9-N10-C12-N13 -168°; C12-N13-O14-H34 179°; C2 on C4 equatorial; N10 on C9 axial   0.048

### CC(C)[C@@H]1CCNC[C@@H]1N(N)/C=N\O

conformer  shape                                                                                                                                                                          energy above the lowest (eV)
1          C1-C2-C4-C5 -155°; C8-C9-N10-N11 165°; C9-N10-N11-H31 107°; C9-N10-C12-N13 -179°; C12-N13-O14-H34 -177°; C2 on C4 axial; N10 on C9 equatorial                                  0.000
2          C1-C2-C4-C5 -149°; C8-C9-N10-N11 -41°; C9-N10-N11-H31 129°; C9-N10-C12-N13 163°; C12-N13-O14-H34 -179°; C2 on C4 axial; N10 on C9 equatorial                                   0.007
3          C1-C2-C4-C5 44°; C8-C9-N10-N11 142°; C9-N10-N11-H31 -136°; C9-N10-C12-N13 174°; C12-N13-O14-H34 -178°; C2 on C4 equatorial; N10 on C9 axial; hydrogen bond N11-H···O14 2.17 Å  0.029
4          C1-C2-C4-C5 -74°; C8-C9-N10-N11 165°; C9-N10-N11-H31 -143°; C9-N10-C12-N13 -180°; C12-N13-O14-H34 -177°; C2 on C4 axial; N10 on C9 equatorial                                  0.040
5          C1-C2-C4-C5 -70°; C8-C9-N10-N11 -41°; C9-N10-N11-H31 -102°; C9-N10-C12-N13 -36°; C12-N13-O14-H34 -178°; C2 on C4 axial; N10 on C9 equatorial                                   0.087